Reaction thermochemistry (computed, isolated molecules, 298.15 K, ±1.2 kcal/mol)

reaction: heat of reaction (kcal/mol); Gibbs energy of reaction (kcal/mol)
NS(=O)(=O)c1c(O)cnc2c(OC(F)(F)F)c(S)c(O)cc12 + chlorine (ClCl) ⇌ NS(=O)(=O)c1c(O)c(Cl)nc2c(OC(F)(F)F)c(S)c(O)cc12 + hydrogen chloride (Cl): -27.7; -27.9